## Enthalpies of isomers of C12H24N2O3S (calculated, isolated molecules, 298.15 K, machine-learned potential, ±0.3 kcal/mol)

isomer,ΔH relative to the lowest isomer listed (kcal/mol)
NS(=O)(=O)[C@@H]1CC[C@@H]2[C@@H](CCO)CNCCC[C@H]21,0.0
NS(=O)(=O)[C@@H]1CC[C@@H]2[C@H](CCO)CNCCC[C@H]21,3.4
NS(=O)(=O)[C@@H]1CC[C@@H]2[C@@H](CCO)CNCCC[C@@H]21,6.4
NS(=O)(=O)[C@@H]1CC[C@@H]2[C@H](CCO)CNCCC[C@@H]21,7.1